**Calculated deprotonation enthalpies of CC(=O)C(N)C(=O)NCC1CC1 (gas phase, 298.15 K, machine-learned potential, ±0.02 eV)**

| ion formed | atom | deprotonation enthalpy (eV) |
| --- | --- | --- |
| CC(=O)[C-](N)C(=O)NCC1CC1 | C | 14.899 |
| CC(=O)C(N)C(=O)[N-]CC1CC1 | N | 15.140 |
| [CH2-]C(=O)C(N)C(=O)NCC1CC1 | C | 15.367 |